Calculated enthalpies of homolysis (isolated molecules, 298.15 K, machine-learned potential, ±0.5 kcal/mol)

**CCc1cocc1OC(C)=O**

| bond | radicals formed | enthalpy of homolysis (kcal/mol) |
| --- | --- | --- |
| C-H | CCc1co[c]c1OC(C)=O + hydrogen atom ([H]) | 120.8 |
| C-H | CCc1[c]occ1OC(C)=O + hydrogen atom ([H]) | 119.7 |
| C-C | ethyl radical ([CH2]C) + CC(=O)Oc1[c]coc1 | 111.0 |
| C-O | CCc1[c]coc1 + CC([O])=O | 104.7 |
| C-H | [CH2]Cc1cocc1OC(C)=O + hydrogen atom ([H]) | 102.0 |
| C-H | [CH2]C(=O)Oc1cocc1CC + hydrogen atom ([H]) | 98.1 |
| C-C | CCc1cocc1O[C]=O + methyl radical ([CH3]) | 95.5 |
| C-H | C[CH]c1cocc1OC(C)=O + hydrogen atom ([H]) | 88.3 |
| C-C | methyl radical ([CH3]) + [CH2]c1cocc1OC(C)=O | 78.6 |
| C-O | CCc1cocc1[O] + acetyl radical (C[C]=O) | 71.3 |

**NCc1ccc2c(-c3ccccc3)c[nH]c2c1**

| bond | radicals formed | enthalpy of homolysis (kcal/mol) |
| --- | --- | --- |
| C-C | NCc1ccc2[c]c[nH]c2c1 + phenyl radical ([c]1ccccc1) | 125.4 |
| C-H | NCc1ccc2c(-c3ccccc3)[c][nH]c2c1 + hydrogen atom ([H]) | 119.1 |
| C-H | NCc1[c]c2[nH]cc(-c3ccccc3)c2cc1 + hydrogen atom ([H]) | 113.4 |
| C-H | NCc1ccc2c(-c3cc[c]cc3)c[nH]c2c1 + hydrogen atom ([H]) | 112.8 |
| C-H | NCc1[c]cc2c(-c3ccccc3)c[nH]c2c1 + hydrogen atom ([H]) | 112.8 |
| C-H | NCc1c[c]c2c(-c3ccccc3)c[nH]c2c1 + hydrogen atom ([H]) | 112.4 |
| C-H | NCc1ccc2c(-c3c[c]ccc3)c[nH]c2c1 + hydrogen atom ([H]) | 112.3 |
| C-H | NCc1ccc2c(-c3[c]cccc3)c[nH]c2c1 + hydrogen atom ([H]) | 112.2 |
| N-H | [NH]Cc1ccc2c(-c3ccccc3)c[nH]c2c1 + hydrogen atom ([H]) | 99.6 |
| C-C | [CH2]N + [c]1ccc2c(-c3ccccc3)c[nH]c2c1 | 95.6 |
| N-H | NCc1ccc2c(c1)[N]C=C2c1ccccc1 + hydrogen atom ([H]) | 87.4 |
| C-H | N[CH]c1ccc2c(-c3ccccc3)c[nH]c2c1 + hydrogen atom ([H]) | 80.1 |
| C-N | amino radical ([NH2]) + [CH2]c1ccc2c(-c3ccccc3)c[nH]c2c1 | 72.5 |

**NCC=CC(=O)O**

| bond | radicals formed | enthalpy of homolysis (kcal/mol) |
| --- | --- | --- |
| C-H | NCC=[C]C(=O)O + hydrogen atom ([H]) | 112.6 |
| O-H | NCC=CC([O])=O + hydrogen atom ([H]) | 109.2 |
| C-H | NC[C]=CC(=O)O + hydrogen atom ([H]) | 108.7 |
| C-O | NCC=C[C]=O + hydroxyl radical ([OH]) | 108.6 |
| C-C | [CH]=CCN + O=[C]O | 105.7 |
| N-H | [NH]CC=CC(=O)O + hydrogen atom ([H]) | 100.3 |
| C-C | [CH2]N + [CH]=CC(=O)O | 95.8 |
| C-H | N[CH]C=CC(=O)O + hydrogen atom ([H]) | 73.2 |
| C-N | amino radical ([NH2]) + [CH2]C=CC(=O)O | 69.3 |

**CS(=O)(=O)C1C=N1**

| bond | radicals formed | enthalpy of homolysis (kcal/mol) |
| --- | --- | --- |
| C-H | CS(=O)(=O)C1[C]=N1 + hydrogen atom ([H]) | 106.1 |
| C-H | [CH2]S(=O)(=O)C1C=N1 + hydrogen atom ([H]) | 105.2 |
| C-H | CS(=O)(=O)[C]1C=N1 + hydrogen atom ([H]) | 104.5 |
| C-S | C[S](=O)=O + [CH]1C=N1 | 74.6 |
| C-S | methyl radical ([CH3]) + O=[S](=O)C1C=N1 | 73.2 |

**COCC(N)CC(C)(C)C**

| bond | radicals formed | enthalpy of homolysis (kcal/mol) |
| --- | --- | --- |
| C-H | [CH2]C(C)(C)CC(N)COC + hydrogen atom ([H]) | 101.7 |
| N-H | COCC([NH])CC(C)(C)C + hydrogen atom ([H]) | 100.5 |
| C-H | COCC(N)[CH]C(C)(C)C + hydrogen atom ([H]) | 98.2 |
| C-H | [CH2]OCC(N)CC(C)(C)C + hydrogen atom ([H]) | 96.3 |
| C-H | CO[CH]C(N)CC(C)(C)C + hydrogen atom ([H]) | 95.8 |
| C-H | COC[C](N)CC(C)(C)C + hydrogen atom ([H]) | 89.0 |
| C-O | methoxy radical (C[O]) + [CH2]C(N)CC(C)(C)C | 87.0 |
| C-N | COC[CH]CC(C)(C)C + amino radical ([NH2]) | 85.6 |
| C-C | COCC(N)C[C](C)C + methyl radical ([CH3]) | 85.0 |
| C-C | [CH2]C(N)COC + tert-butyl radical (C[C](C)C) | 84.7 |
| C-O | methyl radical ([CH3]) + CC(C)(C)CC(N)C[O] | 83.6 |
| C-C | COC[CH]N + [CH2]C(C)(C)C | 81.1 |
| C-C | [CH2]OC + CC(C)(C)C[CH]N | 78.9 |

**CC(=O)NCC(=O)N(C)CC1CC1**

| bond | radicals formed | enthalpy of homolysis (kcal/mol) |
| --- | --- | --- |
| N-H | CC(=O)[N]CC(=O)N(C)CC1CC1 + hydrogen atom ([H]) | 109.3 |
| C-H | CC(=O)NCC(=O)N(C)CC1[CH]C1 + hydrogen atom ([H]) | 108.7 |
| C-H | CC(=O)NCC(=O)N(C)C[C]1CC1 + hydrogen atom ([H]) | 106.4 |
| C-H | [CH2]C(=O)NCC(=O)N(C)CC1CC1 + hydrogen atom ([H]) | 98.4 |
| C-N | acetyl radical (C[C]=O) + CN(CC1CC1)C(=O)C[NH] | 97.9 |
| C-N | CC([NH])=O + [CH2]C(=O)N(C)CC1CC1 | 94.9 |
| C-N | CC(=O)NC[C]=O + C[N]CC1CC1 | 94.5 |
| C-H | [CH2]N(CC1CC1)C(=O)CNC(C)=O + hydrogen atom ([H]) | 92.5 |
| C-H | CC(=O)NCC(=O)N(C)[CH]C1CC1 + hydrogen atom ([H]) | 92.1 |
| C-C | [CH2]N(C)C(=O)CNC(C)=O + [CH]1CC1 | 91.6 |
| C-N | CC(=O)NCC(=O)[N]CC1CC1 + methyl radical ([CH3]) | 90.7 |
| C-C | methyl radical ([CH3]) + CN(CC1CC1)C(=O)CN[C]=O | 89.0 |
| C-N | C[N]C(=O)CNC(C)=O + [CH2]C1CC1 | 89.0 |
| C-H | CC(=O)N[CH]C(=O)N(C)CC1CC1 + hydrogen atom ([H]) | 84.8 |
| C-C | [CH2]NC(C)=O + CN([C]=O)CC1CC1 | 81.4 |

**CS(=O)C1CCC(C=O)C1=O**

| bond | radicals formed | enthalpy of homolysis (kcal/mol) |
| --- | --- | --- |
| C-H | [CH2]S(=O)C1CCC(C=O)C1=O + hydrogen atom ([H]) | 102.5 |
| C-H | CS(=O)C1C[CH]C(C=O)C1=O + hydrogen atom ([H]) | 100.5 |
| C-H | CS(=O)C1[CH]CC(C=O)C1=O + hydrogen atom ([H]) | 96.4 |
| C-H | CS(=O)C1CCC([C]=O)C1=O + hydrogen atom ([H]) | 91.2 |
| C-H | CS(=O)[C]1CCC(C=O)C1=O + hydrogen atom ([H]) | 90.0 |
| C-H | CS(=O)C1CC[C](C=O)C1=O + hydrogen atom ([H]) | 85.6 |
| C-C | CS(=O)C1CC[CH]C1=O + formyl radical ([CH]=O) | 73.8 |
| C-S | methyl radical ([CH3]) + O=CC1CCC([S]=O)C1=O | 56.1 |
| C-S | C[S]=O + O=CC1CC[CH]C1=O | 45.1 |

**NCc1ccc2c(CN)cccc2c1F**

| bond | radicals formed | enthalpy of homolysis (kcal/mol) |
| --- | --- | --- |
| C-F | NCc1[c]c2cccc(CN)c2cc1 + fluorine atom ([F]) | 126.5 |
| C-H | NCc1ccc2c(CN)cc[c]c2c1F + hydrogen atom ([H]) | 114.1 |
| C-H | NCc1ccc2c(CN)c[c]cc2c1F + hydrogen atom ([H]) | 112.8 |
| C-H | NCc1ccc2c(CN)[c]ccc2c1F + hydrogen atom ([H]) | 112.6 |
| C-H | NCc1[c]cc2c(CN)cccc2c1F + hydrogen atom ([H]) | 112.6 |
| C-H | NCc1c[c]c2c(CN)cccc2c1F + hydrogen atom ([H]) | 112.1 |
| N-H | [NH]Cc1cccc2c(F)c(CN)ccc12 + hydrogen atom ([H]) | 100.0 |
| N-H | [NH]Cc1ccc2c(CN)cccc2c1F + hydrogen atom ([H]) | 99.9 |
| C-C | [CH2]N + NCc1cccc2c(F)[c]ccc12 | 98.1 |
| C-C | NCc1ccc2[c]cccc2c1F + [CH2]N | 95.5 |
| C-H | N[CH]c1ccc2c(CN)cccc2c1F + hydrogen atom ([H]) | 79.9 |
| C-H | N[CH]c1cccc2c(F)c(CN)ccc12 + hydrogen atom ([H]) | 79.7 |
| C-N | amino radical ([NH2]) + [CH2]c1ccc2c(CN)cccc2c1F | 72.4 |
| C-N | [CH2]c1cccc2c(F)c(CN)ccc12 + amino radical ([NH2]) | 71.9 |